A distorted molecule, computed positions (Å) and forces (eV/Å, ±0.009). Atoms in the order of the SMILES, hydrogens last

COCC[C@@H](F)S:

Energy above the relaxed shape: 0.28 eV

atom x y z Fx Fy Fz
C1 -0.82 1.97 1.49 -0.91 -0.21 -1.46
O2 -0.65 1.10 0.34 -0.46 0.06 1.07
C3 -0.57 -0.28 0.76 0.96 1.49 -0.07
C4 -0.29 -1.09 -0.45 -0.01 -0.12 -1.45
C5 1.00 -0.67 -1.18 -0.44 -3.80 1.60
F6 2.05 -0.92 -0.29 -0.02 0.65 -0.21
S7 1.20 -1.78 -2.59 0.67 0.83 -0.46
H8 0.05 1.89 2.12 0.48 0.09 0.46
H9 -0.93 3.00 1.08 0.15 -0.77 0.36
H10 -1.73 1.70 2.05 0.47 0.16 -0.25
H11 0.29 -0.34 1.45 -0.42 -0.28 0.11
H12 -1.49 -0.60 1.23 -0.26 -0.03 0.33
H13 -1.09 -0.97 -1.19 -0.17 0.14 0.21
H14 -0.32 -2.16 -0.20 0.48 0.25 -0.09
H15 0.99 0.33 -1.46 0.16 2.05 -0.46
H16 2.24 -1.08 -3.15 -0.67 -0.51 0.30